Dissociation curves of ethylene (C=C) and [SiH4], C···Si, computed (isolated molecules, molecules kept rigid in the shapes that they have in contact, zero with the same shapes far apart, machine-learned potential, ±0.4 kJ/mol)

| distance (Å) | energy (kJ/mol) |
| --- | --- |
| 3.32 | -3 |
| 3.52 | -5 |
| 3.72 | -6 |
| 3.92 | -5 |
| 4.12 | -5 |
| 4.42 | -3 |
| 4.72 | -3 |
| 5.22 | -1 |
| 5.72 | -1 |
| 6.72 | 0 |
| 7.72 | 0 |
| 9.72 | 0 |